Bonds broken and formed (computed, isolated molecules, 298.15 K, bond dissociation enthalpies in kJ/mol, ±2 kJ/mol):

NC(C(=O)O)[N+](=O)[O-] + water (O) -> O=C(O)C(O)[N+](=O)[O-] + ammonia (N)
Broken: C-N in NC(C(=O)O)[N+](=O)[O-] 367.1, O-H in water (O) 496.4
Formed: C-O in O=C(O)C(O)[N+](=O)[O-] 393.2, N-H in ammonia (N) 448.6
ΔH = 863.5 - 841.8 = 21.7 kJ/mol